**Geometry and vibrations, calculated (gas phase, Å, at the energy minimum)**

O[C@H]([C@H]1CO1)[C@H](O)CF, C5H9FO3:

18
O[C@H]([C@H]1CO1)[C@H](O)CF C5H9FO3
O 0.375 0.563 1.668
H 2.474 0.183 -0.389
C -1.810 -0.384 1.519
H -0.004 1.349 -1.866
F -2.944 -0.434 0.719
H -1.100 1.372 0.539
C -0.719 0.382 0.795
O 0.456 -1.470 -0.074
O 1.448 -0.155 -2.226
H -2.065 0.124 2.447
H -1.180 -0.641 -1.028
H 2.470 1.593 -1.568
H -1.494 -1.406 1.727
H 0.974 -1.740 -0.841
C -0.286 -0.333 -0.478
C 1.982 0.702 -1.199
C 0.543 0.554 -1.372
H 0.880 -0.258 1.629

Frequencies (harmonic, cm-1): 64, 88, 129, 182, 210, 267, 289, 348, 450, 466, 481, 485, 622, 717, 816, 849, 895, 989, 994, 1036, 1063, 1096, 1113, 1142, 1160, 1168, 1192, 1225, 1254, 1280, 1318, 1351, 1387, 1409, 1429, 1448, 1469, 1519, 1535, 3033, 3068, 3075, 3132, 3139, 3146, 3230, 3766, 3776
Zero-point energy: 384.6 kJ/mol
Entropy at 298.15 K (vibrations below 60 cm^-1 counted as 60): 395.5 J/(mol K)
Rotational constants (GHz): 3.066, 0.985, 0.898

O[C@H]([C@@H](O)CF)[C@H]1CO1, C5H9FO3:

18
O[C@H]([C@@H](O)CF)[C@H]1CO1 C5H9FO3
H 1.800 0.188 -0.511
C 0.110 1.104 -0.256
C 0.543 -2.272 1.194
O -0.752 -1.019 -0.996
H -1.129 1.434 -1.989
C 0.167 -0.866 1.247
O 1.515 -1.249 0.911
H 0.022 -0.860 -1.548
H 0.722 -2.807 2.116
O 1.262 0.801 -1.028
H 0.375 1.661 0.648
H 0.238 -2.851 0.334
F -1.829 2.432 -0.385
C -0.603 -0.192 0.136
H -1.601 0.046 0.507
C -0.748 1.987 -1.132
H 0.086 -0.387 2.218
H -0.178 2.851 -1.467

Frequencies (harmonic, cm-1): 67, 102, 115, 201, 224, 256, 300, 354, 421, 469, 481, 585, 621, 751, 773, 848, 898, 970, 1006, 1040, 1062, 1093, 1120, 1122, 1158, 1173, 1188, 1245, 1270, 1286, 1294, 1340, 1386, 1409, 1430, 1440, 1482, 1520, 1527, 3026, 3074, 3079, 3131, 3138, 3142, 3238, 3749, 3765
Zero-point energy: 385.0 kJ/mol
Entropy at 298.15 K (vibrations below 60 cm^-1 counted as 60): 392.5 J/(mol K)
Rotational constants (GHz): 3.127, 1.005, 0.938

O[C@@H]([C@H]1CO1)[C@H](O)CF, C5H9FO3:

18
O[C@@H]([C@H]1CO1)[C@H](O)CF C5H9FO3
C 0.421 -0.310 0.042
C -0.593 -1.207 0.711
C -0.281 0.781 -0.758
H -0.808 -2.869 2.134
H -0.921 1.363 -0.084
C -0.239 -1.982 1.893
O -0.978 -0.752 2.016
H 0.774 -1.935 2.266
H 1.390 1.145 -2.060
H 1.288 2.263 -0.668
H -1.414 -1.534 0.087
O 1.291 0.258 0.995
F 0.018 2.608 -2.201
O -1.060 0.128 -1.744
H -1.381 0.803 -2.348
H 0.745 0.440 1.771
C 0.721 1.703 -1.405
H 1.026 -0.902 -0.648

Frequencies (harmonic, cm-1): 68, 82, 123, 149, 257, 267, 294, 349, 375, 437, 485, 517, 588, 675, 790, 889, 907, 940, 1014, 1050, 1087, 1101, 1122, 1142, 1167, 1173, 1185, 1230, 1264, 1274, 1309, 1329, 1366, 1408, 1421, 1443, 1474, 1510, 1531, 3008, 3063, 3073, 3127, 3155, 3181, 3226, 3743, 3828
Zero-point energy: 384.0 kJ/mol
Entropy at 298.15 K (vibrations below 60 cm^-1 counted as 60): 397.5 J/(mol K)
Rotational constants (GHz): 3.647, 0.890, 0.790

O[C@H](CF)[C@H](O)CC(F)(F)F, C5H8F4O2:

19
O[C@H](CF)[C@H](O)CC(F)(F)F C5H8F4O2
C -1.776 -1.046 -1.508
H -0.368 0.495 -1.855
H 0.745 -1.827 -0.727
C -0.032 -0.250 0.139
H -1.656 0.884 -0.711
O 1.442 1.635 -0.202
F -1.008 -2.087 -1.895
F -2.597 -1.511 -0.560
H 1.820 1.611 2.385
H 2.153 -0.042 1.798
F -2.526 -0.709 -2.558
C -0.951 0.112 -1.021
O 1.072 -1.042 -0.283
H 1.987 0.940 -0.586
H -0.198 1.714 0.979
C 0.593 1.004 0.734
C 1.378 0.697 1.995
H -0.597 -0.762 0.922
F 0.519 0.180 2.955

Frequencies (harmonic, cm-1): 36, 62, 97, 121, 158, 203, 229, 292, 314, 342, 371, 417, 464, 469, 513, 542, 597, 642, 702, 846, 876, 901, 1010, 1039, 1066, 1091, 1119, 1148, 1173, 1192, 1215, 1258, 1290, 1302, 1320, 1344, 1387, 1408, 1431, 1433, 1464, 1473, 1518, 3054, 3076, 3080, 3084, 3142, 3143, 3787, 3855
Zero-point energy: 371.4 kJ/mol
Entropy at 298.15 K (vibrations below 60 cm^-1 counted as 60): 440.3 J/(mol K)
Rotational constants (GHz): 1.948, 0.554, 0.517

O[C@@H](CC(F)(F)F)[C@H](O)CF, C5H8F4O2:

19
O[C@@H](CC(F)(F)F)[C@H](O)CF C5H8F4O2
C -0.091 0.153 -0.315
C 1.406 -0.087 -0.167
H -0.370 0.651 1.747
C -0.786 -0.055 1.020
H -0.506 -0.567 -1.029
C 2.121 -0.187 -1.484
H -1.087 -1.568 2.181
F 1.701 -1.231 -2.206
F 1.929 0.909 -2.249
F 3.439 -0.317 -1.321
H 0.067 1.677 -1.520
H -2.714 -0.480 0.164
O -0.395 1.481 -0.702
C -2.271 0.189 0.902
F -2.844 -0.111 2.137
H 1.852 0.728 0.400
O -0.534 -1.388 1.417
H -2.491 1.225 0.663
H 1.574 -1.023 0.362

Frequencies (harmonic, cm-1): 43, 58, 94, 122, 132, 205, 256, 300, 312, 355, 370, 380, 425, 465, 520, 543, 562, 594, 680, 851, 894, 918, 1003, 1045, 1066, 1101, 1130, 1154, 1168, 1196, 1229, 1273, 1290, 1297, 1319, 1337, 1378, 1393, 1414, 1437, 1479, 1490, 1510, 3013, 3030, 3075, 3082, 3145, 3159, 3829, 3851
Zero-point energy: 370.7 kJ/mol
Entropy at 298.15 K (vibrations below 60 cm^-1 counted as 60): 442.6 J/(mol K)
Rotational constants (GHz): 2.450, 0.496, 0.454

O[C@H](CF)[C@H](O)CF, C4H8F2O2:

16
O[C@H](CF)[C@H](O)CF C4H8F2O2
H 1.626 -1.657 -0.181
C -0.426 0.128 -0.509
C 0.896 -1.680 0.627
H -2.141 1.133 0.324
C 0.228 -0.328 0.786
H -1.050 -0.679 -0.902
H -0.530 -0.402 1.566
O 1.187 0.614 1.222
O 0.638 0.413 -1.407
C -1.271 1.358 -0.292
H 0.264 0.862 -2.169
F -0.064 -2.634 0.319
H 1.678 0.880 0.437
H -0.689 2.162 0.152
H 1.379 -1.965 1.559
F -1.725 1.796 -1.534

Frequencies (harmonic, cm-1): 77, 95, 141, 183, 221, 281, 312, 382, 450, 463, 477, 538, 684, 859, 936, 1017, 1040, 1067, 1104, 1111, 1155, 1183, 1211, 1257, 1273, 1315, 1334, 1383, 1411, 1426, 1434, 1468, 1513, 1519, 3050, 3070, 3074, 3079, 3141, 3142, 3783, 3831
Zero-point energy: 337.9 kJ/mol
Entropy at 298.15 K (vibrations below 60 cm^-1 counted as 60): 384.3 J/(mol K)
Rotational constants (GHz): 3.129, 1.193, 1.059